Geometry, computed (gas phase, Å, at the energy minimum)

31
C9H18N2O2
O -0.6767 2.0009 -1.8345
H -2.3967 -0.5812 0.7714
H 1.8952 0.5543 -3.0019
C 0.2304 -1.2835 2.4875
C -0.4104 0.3534 0.8592
H 0.0794 3.4811 -0.6882
H 0.1439 -1.1145 -2.7424
H 0.6904 -1.4566 3.4580
C -0.4610 0.0580 2.3691
H -0.9980 -2.4707 0.2207
H 1.1453 2.0938 -0.8665
C -0.3934 1.8703 0.6242
O 1.2724 -1.2371 1.5204
H 0.2522 2.3270 1.3808
H -1.4810 -1.9774 -1.3927
H 1.7181 0.2414 0.1837
H -0.4564 -2.1106 2.2795
H -1.4787 0.0564 2.7576
C 0.4966 -1.2903 -0.7606
H -1.9378 0.2790 -0.6865
H -0.4030 1.0871 -2.0238
H -1.4023 2.2545 0.7992
C -0.9613 -1.6471 -0.4912
H 2.3734 -1.0010 -2.7932
C -1.5614 -0.3661 0.1041
H 1.1561 -2.1639 -0.7880
N 0.5594 -0.5385 -2.0169
C 0.1013 2.3915 -0.7200
H 0.1147 0.8090 2.9112
C 0.8764 -0.4041 0.4264
N 1.9128 -0.2152 -2.3465
SMILES: NN[C@@H]1CC[C@@]2(CCO)CCO[C@@H]12

31
C9H18N2O2
H 1.9004 0.0154 1.5876
N 0.2457 -2.5830 -2.2586
C 0.1285 2.1336 -0.4820
C -0.5139 0.8453 0.0347
C -1.8080 0.2474 -0.5223
H -1.9081 -1.8287 -1.2223
C 0.6006 1.1533 2.4227
H -0.5284 -3.2044 -2.4604
H -1.0434 -0.0958 1.9214
C -1.5698 -1.2864 -0.3412
H 0.2033 -1.6859 0.9103
O 1.7536 0.3473 -0.2346
H -0.2397 2.3719 -1.4795
H 1.0497 -2.9162 -2.7698
H -0.0433 2.9957 0.1610
C -0.6273 0.8515 1.5722
H -1.9194 0.4917 -1.5793
H 0.2678 1.3141 3.4476
H -1.3760 1.6169 1.8046
H -2.1218 -1.6740 0.5138
H 2.2544 2.2950 0.1680
H -2.7016 0.5881 -0.0008
C -0.0282 -1.5056 -0.1396
O 1.5382 0.0982 2.4808
N 0.5861 -2.6036 -0.8719
H 1.0772 2.0844 2.0955
C 1.6410 1.7537 -0.5486
H 0.3188 -3.4821 -0.4479
C 0.4678 -0.1483 -0.5596
H 2.0413 1.9185 -1.5498
H 0.3545 -0.1080 -1.6523
SMILES: NN[C@@H]1CC[C@]2(CCO)CCO[C@@H]12

37
C10H20N4O3
C -2.1235 2.9299 -1.7711
H -0.0298 -2.8289 -0.8023
H 2.2636 -1.9021 -0.4309
H -2.2458 2.7253 -2.8473
C -0.4054 1.7815 -0.3661
H 2.7969 -2.1548 3.2633
C -1.8432 1.7153 -0.8892
H 3.4029 0.0315 2.2734
H -0.6318 0.2615 1.1122
H 0.2579 2.0253 -1.1996
H -2.3276 -0.8010 -0.2087
O -2.1735 4.0413 -1.3110
H -4.4788 0.9991 -0.1073
H 0.6882 -1.3677 -2.4400
C 1.8211 -0.8684 1.3773
H 1.6091 1.2757 1.4452
H 1.1636 -1.0141 2.2547
H 0.1402 0.1520 -2.5742
H -0.5502 -2.1842 0.7465
C 0.0175 0.4544 0.2519
C 1.5729 -2.0159 0.4059
C 0.1299 -2.0119 -0.0928
N 3.5911 -1.8785 2.6895
H -0.3236 2.6000 0.3517
N 3.2182 -0.8376 1.7906
O -4.0808 1.8615 -0.2423
H 1.7905 -2.9703 0.8882
N -2.7456 1.6782 0.2519
C 1.4624 0.4620 0.7286
C -1.7176 -0.6478 -1.1031
H 3.8575 -2.6817 2.1382
H -2.5820 2.5274 0.7850
H -1.9612 -1.4103 -1.8424
O -2.0545 0.5963 -1.7165
H 2.1280 0.6344 -0.1187
C -0.2360 -0.6861 -0.7502
N 0.5993 -0.4911 -1.9404
SMILES: NN[C@@H]1CC[C@@]2(N)CO[C@@](C=O)(NO)C[C@@H]2C1